Enthalpies of homolysis, calculated (gas phase, 298.15 K, some bonds left out, ±0.5 kcal/mol)

CC(C)c1cnsn1

| bond | radicals formed | enthalpy of homolysis (kcal/mol) |
| --- | --- | --- |
| C-H | CC(C)c1[c]nsn1 + hydrogen atom, [H] | 112.1 |
| C-C | isopropyl radical, C[CH]C + [c]1cnsn1 | 103.5 |
| C-H | [CH2]C(C)c1cnsn1 + hydrogen atom, [H] | 101.8 |
| C-H | C[C](C)c1cnsn1 + hydrogen atom, [H] | 85.7 |

CC(C)c1csnn1

| bond | radicals formed | enthalpy of homolysis (kcal/mol) |
| --- | --- | --- |
| C-H | CC(C)c1[c]snn1 + hydrogen atom, [H] | 118.7 |
| C-C | isopropyl radical, C[CH]C + [c]1csnn1 | 107.1 |
| C-H | [CH2]C(C)c1csnn1 + hydrogen atom, [H] | 102.7 |
| C-H | C[C](C)c1csnn1 + hydrogen atom, [H] | 87.0 |
| C-C | methyl radical, [CH3] + C[CH]c1csnn1 | 78.7 |

CC(C)c1ncc(F)s1

| bond | radicals formed | enthalpy of homolysis (kcal/mol) |
| --- | --- | --- |
| C-F | CC(C)c1nc[c]s1 + fluorine atom, [F] | 123.0 |
| C-H | CC(C)c1n[c]c(F)s1 + hydrogen atom, [H] | 115.8 |
| C-C | isopropyl radical, C[CH]C + Fc1cn[c]s1 | 101.9 |
| C-H | [CH2]C(C)c1ncc(F)s1 + hydrogen atom, [H] | 101.7 |
| C-H | C[C](C)c1ncc(F)s1 + hydrogen atom, [H] | 82.6 |
| C-C | methyl radical, [CH3] + C[CH]c1ncc(F)s1 | 75.0 |

CC(C)c1ncn[nH]1

| bond | radicals formed | enthalpy of homolysis (kcal/mol) |
| --- | --- | --- |
| C-H | CC(C)c1n[c]n[nH]1 + hydrogen atom, [H] | 118.4 |
| C-C | isopropyl radical, C[CH]C + [c]1ncn[nH]1 | 109.9 |
| N-H | CC(C)C1=NC=N[N]1 + hydrogen atom, [H] | 106.1 |
| C-H | [CH2]C(C)c1ncn[nH]1 + hydrogen atom, [H] | 101.9 |
| C-H | C[C](C)c1ncn[nH]1 + hydrogen atom, [H] | 86.9 |
| C-C | methyl radical, [CH3] + C[CH]c1ncn[nH]1 | 78.3 |

CC(C)c1ncno1

| bond | radicals formed | enthalpy of homolysis (kcal/mol) |
| --- | --- | --- |
| C-H | CC(C)c1n[c]no1 + hydrogen atom, [H] | 118.4 |
| C-C | isopropyl radical, C[CH]C + [c]1ncno1 | 112.3 |
| C-H | [CH2]C(C)c1ncno1 + hydrogen atom, [H] | 102.7 |
| C-H | C[C](C)c1ncno1 + hydrogen atom, [H] | 85.9 |
| C-C | methyl radical, [CH3] + C[CH]c1ncno1 | 78.5 |

CC(C)c1ncns1

| bond | radicals formed | enthalpy of homolysis (kcal/mol) |
| --- | --- | --- |
| C-H | CC(C)c1n[c]ns1 + hydrogen atom, [H] | 113.2 |
| C-C | isopropyl radical, C[CH]C + [c]1ncns1 | 104.6 |
| C-H | [CH2]C(C)c1ncns1 + hydrogen atom, [H] | 102.0 |
| C-H | C[C](C)c1ncns1 + hydrogen atom, [H] | 84.0 |
| C-C | methyl radical, [CH3] + C[CH]c1ncns1 | 76.7 |

CC(C)c1ncon1

| bond | radicals formed | enthalpy of homolysis (kcal/mol) |
| --- | --- | --- |
| C-H | CC(C)c1n[c]on1 + hydrogen atom, [H] | 118.4 |
| C-C | isopropyl radical, C[CH]C + [c]1ncon1 | 111.7 |
| C-H | [CH2]C(C)c1ncon1 + hydrogen atom, [H] | 102.8 |
| C-H | C[C](C)c1ncon1 + hydrogen atom, [H] | 87.7 |
| C-C | methyl radical, [CH3] + C[CH]c1ncon1 | 80.1 |

CC(C)c1nn[nH]n1

| bond | radicals formed | enthalpy of homolysis (kcal/mol) |
| --- | --- | --- |
| C-C | isopropyl radical, C[CH]C + [c]1nn[nH]n1 | 113.2 |
| N-H | CC(C)C1=N[N]N=N1 + hydrogen atom, [H] | 109.3 |
| C-H | [CH2]C(C)c1nn[nH]n1 + hydrogen atom, [H] | 102.6 |
| C-H | C[C](C)c1nn[nH]n1 + hydrogen atom, [H] | 87.8 |
| C-C | methyl radical, [CH3] + C[CH]c1nn[nH]n1 | 80.1 |